## Acidities of Sc1nc(C2CC2)cs1 (calculated, isolated molecules, 298.15 K, machine-learned potential, ±0.02 eV)

ion formed: atom | deprotonation enthalpy (eV)
- [S-]c1nc(C2CC2)cs1: S | 14.328